**Computed effects of one substituent (gas phase, 298.15 K, ±0.02 eV)**

Bond dissociation enthalpy

substituent: molecule; product; bond dissociation enthalpy (eV)
tert-butyl: CC(C)(C)c1ccno1; CC(C)(C)c1[c]cno1 + [H]; 5.251
aminomethyl: NCc1ccno1; NCc1[c]cno1 + [H]; 5.262
vinyl: C=Cc1ccno1; C=Cc1[c]cno1 + [H]; 5.264
dimethylamino: CN(C)c1ccno1; CN(C)c1[c]cno1 + [H]; 5.266
H: c1cnoc1; [c]1cnoc1 + [H]; 5.274
benzyl: c1ccc(Cc2ccno2)cc1; [c]1cnoc1Cc1ccccc1 + [H]; 5.282
acetoxy: CC(=O)Oc1ccno1; CC(=O)Oc1[c]cno1 + [H]; 5.301
acetyl: CC(=O)c1ccno1; CC(=O)c1[c]cno1 + [H]; 5.315
trifluoromethyl: FC(F)(F)c1ccno1; FC(F)(F)c1[c]cno1 + [H]; 5.320
acetamido: CC(=O)Nc1ccno1; CC(=O)Nc1[c]cno1 + [H]; 5.328
fluoro: Fc1ccno1; Fc1[c]cno1 + [H]; 5.337
methylsulfonyl: CS(=O)(=O)c1ccno1; CS(=O)(=O)c1[c]cno1 + [H]; 5.343

substituent: molecule; product; bond dissociation enthalpy (eV)
carbamoyl: CC(=O)Nc1cccc2cc(C(N)=O)[nH]c12; CC(=O)Nc1cccc2[c]c(C(N)=O)[nH]c12 + [H]; 5.163
H: CC(=O)Nc1cccc2cc[nH]c12; CC(=O)Nc1cccc2[c]c[nH]c12 + [H]; 5.200
dimethylamino: CC(=O)Nc1cccc2cc(N(C)C)[nH]c12; CC(=O)Nc1cccc2[c]c(N(C)C)[nH]c12 + [H]; 5.204
mercapto: CC(=O)Nc1cccc2cc(S)[nH]c12; CC(=O)Nc1cccc2[c]c(S)[nH]c12 + [H]; 5.224
methoxy: COc1cc2cccc(NC(C)=O)c2[nH]1; COc1[c]c2cccc(NC(C)=O)c2[nH]1 + [H]; 5.227
ethynyl: C#Cc1cc2cccc(NC(C)=O)c2[nH]1; C#Cc1[c]c2cccc(NC(C)=O)c2[nH]1 + [H]; 5.229
methoxycarbonyl: COC(=O)c1cc2cccc(NC(C)=O)c2[nH]1; COC(=O)c1[c]c2cccc(NC(C)=O)c2[nH]1 + [H]; 5.230
carboxy: CC(=O)Nc1cccc2cc(C(=O)O)[nH]c12; CC(=O)Nc1cccc2[c]c(C(=O)O)[nH]c12 + [H]; 5.237
trifluoromethyl: CC(=O)Nc1cccc2cc(C(F)(F)F)[nH]c12; CC(=O)Nc1cccc2[c]c(C(F)(F)F)[nH]c12 + [H]; 5.245
chloro: CC(=O)Nc1cccc2cc(Cl)[nH]c12; CC(=O)Nc1cccc2[c]c(Cl)[nH]c12 + [H]; 5.256
methylsulfonyl: CC(=O)Nc1cccc2cc(S(C)(=O)=O)[nH]c12; CC(=O)Nc1cccc2[c]c(S(C)(=O)=O)[nH]c12 + [H]; 5.262
nitro: CC(=O)Nc1cccc2cc([N+](=O)[O-])[nH]c12; CC(=O)Nc1cccc2[c]c([N+](=O)[O-])[nH]c12 + [H]; 5.290

Proton affinity

substituent: molecule; product; proton affinity (eV)
H: CC(=O)OCOC(=O)CO; CC(=O)OCOC(=O)C[OH2+]; 8.252
methylthio: CSC(O)C(=O)OCOC(C)=O; CSC([OH2+])C(=O)OCOC(C)=O; 8.353
mercapto: CC(=O)OCOC(=O)C(O)S; CC(=O)OCOC(=O)C([OH2+])S; 8.372
methoxy: COC(O)C(=O)OCOC(C)=O; COC([OH2+])C(=O)OCOC(C)=O; 8.438
formyl: CC(=O)OCOC(=O)C(O)C=O; CC(=O)OCOC(=O)C([OH2+])C=O; 8.472
carboxy: CC(=O)OCOC(=O)C(O)C(=O)O; CC(=O)OCOC(=O)C([OH2+])C(=O)O; 8.500
ethyl: CCC(O)C(=O)OCOC(C)=O; CCC([OH2+])C(=O)OCOC(C)=O; 8.531
isopropyl: CC(=O)OCOC(=O)C(O)C(C)C; CC(=O)OCOC(=O)C([OH2+])C(C)C; 8.592
hydroxymethyl: CC(=O)OCOC(=O)C(O)CO; CC(=O)OCOC(=O)C([OH2+])CO; 8.633
tert-butyl: CC(=O)OCOC(=O)C(O)C(C)(C)C; CC(=O)OCOC(=O)C([OH2+])C(C)(C)C; 8.651
methoxycarbonyl: COC(=O)C(O)C(=O)OCOC(C)=O; COC(=O)C([OH2+])C(=O)OCOC(C)=O; 8.697
acetyl: CC(=O)OCOC(=O)C(O)C(C)=O; CC(=O)OCOC(=O)C([OH2+])C(C)=O; 8.718